Calculated bonds broken and formed (isolated molecules, 298.15 K, bond dissociation enthalpies in kJ/mol, machine-learned potential, ±2 kJ/mol)

CSCCCC(F)(F)F + hydrogen peroxide (OO) -> CSCCCO + OC(F)(F)F: ΔH -243.7 kJ/mol
  broken: C-C in CSCCCC(F)(F)F 426.4, O-O in hydrogen peroxide (OO) 209.5
  formed: C-O in CSCCCO 400.0, C-O in OC(F)(F)F 479.6